Reaction thermochemistry (calculated, isolated molecules, 298.15 K, ±1.1 kcal/mol)

reaction: type, reaction enthalpy (kcal/mol)
- O=C(NC1NCC2CCSCCCC21)Oc1nnc[nH]1 + O (water) = O=C(O)NC1NCC2CCSCCCC21 + Oc1nnc[nH]1: hydrolysis of the C(=O)-O bond, -3.7
- O=C(NC1NCC2CCSCCCC21)Oc1nnc[nH]1 + ClCl (chlorine) = O=C(NC1NCC2CC(Cl)SCCCC21)Oc1nnc[nH]1 + Cl (hydrogen chloride): chlorination of a saturated carbon, -29.9
- O=C(NC1NCC2CCSCCCC21)Oc1nnc[nH]1 + ClCl (chlorine) = O=C(NC1NCC2CCSCC(Cl)CC21)Oc1nnc[nH]1 + Cl (hydrogen chloride): chlorination of a saturated carbon, -31.3
- O=C(NC1NCC2CCSCCCC21)Oc1nnc[nH]1 + ClCl (chlorine) = O=C(NC1NCC2CCSCCCC21)Oc1nnc(Cl)[nH]1 + Cl (hydrogen chloride): chlorination of the aromatic ring, -26.4